## Reaction thermochemistry (computed, gas phase, 298.15 K, machine-learned potential, ±0.6 kcal/mol)

reaction: type; reaction enthalpy (kcal/mol); Gibbs energy of reaction (kcal/mol)
- CC(=O)CCSCS + water (O) ⇌ CC(O)(O)CCSCS: hydration of the carbonyl group; -6.8; 5.4
- CC(=O)CCSCS + methane (C) ⇌ 2-butanone (CCC(C)=O) + CSCS: exchange of groups with methane; 3.4; -0.1
- CC(=O)CSCC(=O)O + methanol (CO) ⇌ COC(C)(O)CSCC(=O)O: addition of methanol to the carbonyl group; -8.9; 4.0
- CC(=O)CSCC(=O)O + chlorine (ClCl) ⇌ CC(=O)C(Cl)SCC(=O)O + hydrogen chloride (Cl): chlorination of a saturated carbon; -25.7; -25.9
- CC(=O)CSCC(C)(C)C + hydrogen cyanide (C#N) ⇌ CC(C)(C)CSCC(C)(O)C#N: addition of hydrogen cyanide to the carbonyl group; -12.1; -0.1
- CC(=O)CSCC(C)(C)C + methanol (CO) ⇌ COC(C)(O)CSCC(C)(C)C: addition of methanol to the carbonyl group; -10.5; 3.3
- CC(=O)CSCC(C)=O + hydrogen ([H][H]) ⇌ CC(=O)CSCC(C)O: hydrogenation of the C=O bond; -15.9; -7.0
- CC(=O)CSCC(C)=O + hydroxylamine (NO) ⇌ CC(=O)CSCC(C)=NO + water (O): oxime formation; -10.9; -9.6
- CC(=O)CSCC(C)C + hydrogen cyanide (C#N) ⇌ CC(C)CSCC(C)(O)C#N: addition of hydrogen cyanide to the carbonyl group; -10.5; 1.3
- CC(=O)CSCC(C)C + methylamine (CN) ⇌ CN=C(C)CSCC(C)C + water (O): imine formation with methylamine; -1.2; -0.1
- CC(=O)CSCC(N)=O + hydrogen ([H][H]) ⇌ CC(O)CSCC(N)=O: hydrogenation of the C=O bond; -16.5; -6.7
- CC(=O)CSCC(N)=O + methanol (CO) ⇌ COC(C)(O)CSCC(N)=O: addition of methanol to the carbonyl group; -10.8; 3.1
- CC(=O)CSCCC#N + hydrogen ([H][H]) ⇌ CC(O)CSCCC#N: hydrogenation of the C=O bond; -14.7; -5.0
- CC(=O)CSCCC#N + water (O) ⇌ CC(O)(O)CSCCC#N: hydration of the carbonyl group; -7.3; 5.5
- CC(=O)CSCCN + water (O) ⇌ CC(O)(O)CSCCN: hydration of the carbonyl group; -8.1; 4.7
- CC(=O)CSCCN + methane (C) ⇌ acetaldehyde (CC=O) + CCSCCN: exchange of groups with methane; 10.0; 7.4